Geometry, computed (gas phase, Å, at the energy minimum)

**CC(C)O[C@@H]1C[C@H](N)[C@@H]2N(C)C[C@H](N)CS[C@@]2(Br)C1, C13H26BrN3OS**

45
CC(C)O[C@@H]1C[C@H](N)[C@@H]2N(C)C[C@H](N)CS[C@@]2(Br)C1 C13H26BrN3OS
H -0.36 -2.21 -2.80
H -2.56 -3.99 -1.79
H -0.69 -5.36 -1.45
C -0.66 -0.92 0.41
C -1.58 -3.53 -1.62
H -1.61 -4.01 0.45
H 3.25 2.61 0.96
H -2.24 1.27 -0.36
C -1.42 -2.35 -2.58
H 0.31 1.70 2.43
C 2.88 3.50 0.45
C -1.56 -3.10 -0.15
H -1.13 1.87 -1.59
C 0.83 4.85 -0.08
N -0.36 -2.34 0.23
C 0.26 -2.99 1.38
C 0.23 -0.20 1.45
H 0.09 -0.75 2.38
H -2.46 -2.52 0.07
H -0.38 -3.01 2.27
H 2.01 -0.96 0.76
H 3.16 3.43 -0.60
S -2.07 -0.77 -2.04
C 1.38 3.60 0.57
C -1.19 1.31 -0.66
H 1.22 5.74 0.41
H -1.68 -0.82 0.83
N 1.67 -0.11 1.20
O 0.84 2.43 -0.06
H 1.84 0.63 0.54
Br 0.94 -0.16 -1.92
H -1.92 -2.57 -3.53
H 3.36 4.38 0.88
H -1.02 2.95 0.66
H 0.35 -4.13 -1.72
C -0.44 2.05 0.43
H 1.20 -2.51 1.66
H -0.26 4.89 -0.03
H 0.49 -4.01 1.11
C -0.32 1.20 1.70
H -1.32 1.11 2.14
H 1.12 4.87 -1.13
N -0.56 -4.50 -1.97
C -0.77 -0.15 -0.92
H 1.10 3.59 1.64

Rotational constants (GHz): 0.534, 0.199, 0.185

**O=[N+]([O-])c1ccc(C[P@@H]c2ccco2)cc1, C11H10NO3P**

26
O=[N+]([O-])c1ccc(C[P@@H]c2ccco2)cc1 C11H10NO3P
H 0.43 0.02 1.52
C -2.60 1.16 -0.60
H 0.68 -3.77 -0.57
C 3.32 -0.90 0.80
H -2.90 -0.92 -1.01
C -2.29 -0.19 -0.49
O -3.10 3.82 -0.71
N -2.13 3.51 -0.04
H -0.12 2.44 1.33
H -3.44 1.51 -1.18
C -0.42 0.34 0.93
O 2.27 -1.76 0.69
C 3.49 -0.20 -0.35
C 1.75 -1.60 -0.57
C -1.80 2.08 0.07
C -0.84 -2.06 0.35
P 0.28 -2.51 -1.07
O -1.40 4.30 0.56
H 2.28 -0.33 -2.25
C -1.20 -0.61 0.27
C 2.47 -0.66 -1.24
H 3.84 -0.91 1.73
H -1.73 -2.69 0.26
C -0.71 1.69 0.83
H -0.35 -2.29 1.29
H 4.24 0.55 -0.54

Rotational constants (GHz): 0.873, 0.275, 0.231

**CSc1cc(S(C)(=O)=O)cc(C#N)n1, C8H8N2O2S2**

22
CSc1cc(S(C)(=O)=O)cc(C#N)n1 C8H8N2O2S2
O -2.55 1.52 -2.09
N 1.77 -0.03 0.26
H 3.72 -3.20 1.35
H -2.98 1.82 0.65
C -0.37 -0.99 -0.27
H -3.29 0.09 1.02
H -0.99 -1.87 -0.35
C -0.84 0.25 -0.62
C 2.17 2.29 0.01
C -0.02 1.37 -0.55
C 1.27 1.17 -0.09
H 3.79 -1.84 0.21
H -4.42 1.01 -0.01
H 3.29 -1.56 1.89
S 1.57 -2.66 0.61
H -0.37 2.35 -0.85
C 3.27 -2.26 1.06
S -2.52 0.42 -1.18
C -3.38 0.88 0.28
O -2.97 -0.88 -1.58
N 2.87 3.21 0.10
C 0.97 -1.08 0.17

Rotational constants (GHz): 0.753, 0.374, 0.266

**C=C(C)/C(C)=C/Oc1ccccc1, C12H14O**

27
C=C(C)/C(C)=C/Oc1ccccc1 C12H14O
C -0.51 0.37 0.12
C -1.33 1.29 2.21
H -1.30 -0.84 2.57
C 1.15 -1.71 -0.80
H 0.70 2.60 -0.28
C -0.56 1.41 0.96
H 1.07 -1.64 0.27
C -2.01 -0.01 2.53
H -2.76 -0.26 1.77
C 0.81 -0.73 -2.99
H -1.99 2.22 3.98
H 0.44 0.09 -3.59
C -1.43 2.32 3.06
H -0.96 3.27 2.87
H 2.11 -3.62 -0.78
H 0.83 2.96 1.45
C 1.41 -1.84 -3.57
H 2.34 -3.75 -3.23
C 1.88 -2.89 -2.78
H -1.00 -0.58 0.30
H -0.57 3.51 0.54
C 0.68 -0.67 -1.61
C 1.74 -2.81 -1.40
H -2.52 0.05 3.49
C 0.14 2.69 0.65
H 1.52 -1.89 -4.65
O 0.11 0.47 -1.10

Rotational constants (GHz): 2.097, 0.359, 0.325

**C[C@@H]1CCCC[C@@H]2SCCC[C@@H]12, C11H20S**

32
C[C@@H]1CCCC[C@@H]2SCCC[C@@H]12 C11H20S
H -1.18 0.79 1.81
H 2.23 0.21 -0.39
H -0.24 -0.95 2.92
H -1.79 0.56 -3.96
C -1.61 0.25 -2.93
C 1.46 -1.46 1.73
H 1.54 -2.36 2.35
H -2.27 1.65 0.16
C -1.86 0.88 -0.50
S 0.17 0.03 -2.79
H -2.10 -0.72 -2.78
H 1.79 1.37 1.51
H 2.15 -0.74 2.16
C -0.22 0.51 1.38
H 1.32 -2.69 -0.03
C 1.89 -1.82 0.32
C 0.80 1.49 1.96
C -2.14 1.27 -1.94
H -3.22 1.39 -2.08
H -2.38 -0.05 -0.26
C -0.37 0.71 -0.16
H -0.67 -1.61 1.36
H 0.48 2.52 1.77
H 0.90 1.36 3.04
H 2.94 -2.13 0.34
C 1.72 -0.71 -0.71
H 0.14 1.64 -0.43
C 0.25 -0.39 -1.02
H -1.68 2.24 -2.16
H -0.33 -1.31 -0.90
H 2.21 -1.02 -1.63
C 0.03 -0.93 1.86

Rotational constants (GHz): 1.271, 0.637, 0.495

**C[C@@H]1CCCC[C@@H]2SCCC[C@H]12, C11H20S**

32
C[C@@H]1CCCC[C@@H]2SCCC[C@H]12 C11H20S
H 1.55 -2.39 1.95
C 1.26 0.74 0.47
H -0.84 -1.90 1.22
C -1.24 0.88 -0.03
C 1.29 -1.78 1.09
H 2.08 -1.93 0.35
C 0.17 0.65 -0.60
H -0.09 -3.35 0.62
H -0.56 3.54 2.10
C -0.44 2.53 1.71
H 2.14 -0.13 2.19
H -2.43 2.39 0.93
C -0.05 -2.27 0.55
H -1.97 0.73 -0.83
C 0.29 -0.62 -1.46
C -0.24 -0.36 -2.87
H -0.63 1.83 2.53
H 0.39 -0.19 2.21
H -1.25 3.02 -0.21
H 1.36 -0.82 -1.55
H -1.46 -1.78 -1.01
H 2.22 0.69 -0.05
S 1.29 2.41 1.20
H -1.46 0.13 0.73
H -0.08 -2.70 -1.56
H -0.13 -1.25 -3.49
H -1.30 -0.11 -2.84
H 0.36 1.50 -1.27
C -0.38 -1.88 -0.90
H 0.29 0.46 -3.34
C 1.26 -0.32 1.56
C -1.41 2.27 0.57

Rotational constants (GHz): 1.164, 0.669, 0.547